Computed positions (Å), a relaxed molecule. Atoms in the order of the SMILES, hydrogens last

| atom | x (Å) | y (Å) | z (Å) |
| --- | --- | --- | --- |
| C1 | 2.762 | -2.140 | 1.077 |
| O2 | 1.606 | -2.455 | 0.333 |
| O3 | 1.126 | -1.168 | -0.175 |
| C4 | -0.178 | -0.986 | 0.340 |
| Si5 | -0.816 | 0.672 | -0.319 |
| C6 | -0.838 | 0.619 | -2.181 |
| C7 | -2.542 | 0.889 | 0.359 |
| C8 | 0.307 | 2.031 | 0.287 |
| H9 | 3.516 | -1.668 | 0.447 |
| H10 | 3.132 | -3.096 | 1.443 |
| H11 | 2.523 | -1.490 | 1.920 |
| H12 | -0.159 | -0.982 | 1.436 |
| H13 | -0.829 | -1.805 | 0.018 |
| H14 | -1.474 | -0.189 | -2.544 |
| H15 | 0.166 | 0.454 | -2.571 |
| H16 | -1.214 | 1.555 | -2.597 |
| H17 | -2.969 | 1.833 | 0.018 |
| H18 | -3.203 | 0.088 | 0.025 |
| H19 | -2.547 | 0.898 | 1.450 |
| H20 | -0.036 | 3.007 | -0.060 |
| H21 | 1.323 | 1.881 | -0.080 |
| H22 | 0.345 | 2.056 | 1.376 |

SMILES: COOC[Si](C)(C)C